# Reaction thermochemistry (calculated, isolated molecules, 298.15 K, machine-learned potential, ±4 kJ/mol)

reaction: type, ΔH (kJ/mol), Gibbs energy of reaction (kJ/mol)
O=C(O)c1cccc(S(=O)(=O)NCCl)c1 + CN (methylamine) -> CNC(=O)c1cccc(S(=O)(=O)NCCl)c1 + O (water): condensation of the acid with methylamine, -24.8, -22.4
O=C(O)c1cccc(S(=O)(=O)NCCl)c1 + CO (methanol) -> COC(=O)c1cccc(S(=O)(=O)NCCl)c1 + O (water): esterification with methanol, -22.0, -16.8
O=C(O)c1cccc(S(=O)(=O)NCCl)c1 + ClCl (chlorine) -> O=C(O)c1cccc(S(=O)(=O)NC(Cl)Cl)c1 + Cl (hydrogen chloride): chlorination of a saturated carbon, -102.7, -98.8
O=C(O)c1cccc(S(=O)(=O)NCCl)c1 + O[N+](=O)[O-] (nitric acid) -> O=C(O)c1cc(S(=O)(=O)NCCl)ccc1[N+](=O)[O-] + O (water): nitration of the aromatic ring with nitric acid, -85.4, -78.4
O=C(O)c1cccc(S(=O)(=O)NCCl)c1 -> O=S(=O)(NCCl)c1ccccc1 + O=C=O (carbon dioxide): loss of carbon dioxide, -20.5, -66.8
O=C(O)c1cccc(S(=O)(=O)NCCl)c1 + O (water) -> O=C(O)c1cccc(S(=O)(=O)NCO)c1 + Cl (hydrogen chloride): exchange of chlorine for hydroxyl, 3.7, 6.7
O=C(O)c1cccc(S(=O)(=O)NCCl)c1 + ClCl (chlorine) -> O=C(O)c1cc(Cl)cc(S(=O)(=O)NCCl)c1 + Cl (hydrogen chloride): chlorination of the aromatic ring, -116.1, -113.3
O=C(O)c1cccc(S(=O)(=O)NCF)c1 + ClCl (chlorine) -> O=C(O)c1cccc(S(=O)(=O)NC(F)Cl)c1 + Cl (hydrogen chloride): chlorination of a saturated carbon, -116.0, -112.2
O=C(O)c1cccc(S(=O)(=O)NCF)c1 + CN (methylamine) -> CNC(=O)c1cccc(S(=O)(=O)NCF)c1 + O (water): condensation of the acid with methylamine, -27.4, -24.4
O=C(O)c1cccc(S(=O)(=O)NCF)c1 + O[N+](=O)[O-] (nitric acid) -> O=C(O)c1cccc(S(=O)(=O)NCF)c1[N+](=O)[O-] + O (water): nitration of the aromatic ring with nitric acid, -81.8, -72.6
O=C(O)c1cccc(S(=O)(=O)NCF)c1 + ClCl (chlorine) -> O=C(O)c1cccc(S(=O)(=O)NCF)c1Cl + Cl (hydrogen chloride): chlorination of the aromatic ring, -87.7, -83.5
O=C(O)c1cccc(S(=O)(=O)NCF)c1 + ClCl (chlorine) -> O=C(O)c1ccc(Cl)c(S(=O)(=O)NCF)c1 + Cl (hydrogen chloride): chlorination of the aromatic ring, -111.1, -107.3
O=C(O)c1cccc(S(=O)(=O)NCF)c1 -> O=S(=O)(NCF)c1ccccc1 + O=C=O (carbon dioxide): loss of carbon dioxide, -20.6, -66.6
O=C(O)c1cccc(S(=O)(=O)NCF)c1 + O[N+](=O)[O-] (nitric acid) -> O=C(O)c1cc([N+](=O)[O-])cc(S(=O)(=O)NCF)c1 + O (water): nitration of the aromatic ring with nitric acid, -112.8, -106.2
O=C(O)c1cccc(S(=O)(=O)NCF)c1 + C (methane) -> Cc1cccc(S(=O)(=O)NCF)c1 + O=CO (formic acid): exchange of groups with methane, 36.1, 24.0
O=CCNS(=O)(=O)c1cccc(Br)c1 + NO (hydroxylamine) -> O=S(=O)(NCC=NO)c1cccc(Br)c1 + O (water): oxime formation, -55.0, -47.6
O=CCNS(=O)(=O)c1cccc(Br)c1 + CO (methanol) -> COC(O)CNS(=O)(=O)c1cccc(Br)c1: addition of methanol to the carbonyl group, -61.7, -7.0
O=CCNS(=O)(=O)c1cccc(Br)c1 + C#N (hydrogen cyanide) -> N#CC(O)CNS(=O)(=O)c1cccc(Br)c1: addition of hydrogen cyanide to the carbonyl group, -58.4, -10.8
O=CCNS(=O)(=O)c1cccc(Br)c1 + Cl (hydrogen chloride) -> O=CCNS(=O)(=O)c1cccc(Cl)c1 + Br (hydrogen bromide): exchange of bromine for chlorine, 6.5, 5.0
O=CCNS(=O)(=O)c1cccc(Br)c1 + O (water) -> O=S(=O)(NCC(O)O)c1cccc(Br)c1: hydration of the carbonyl group, -41.9, 6.9
O=CCNS(=O)(=O)c1cccc(Br)c1 + O[N+](=O)[O-] (nitric acid) -> O=CCNS(=O)(=O)c1cccc(Br)c1[N+](=O)[O-] + O (water): nitration of the aromatic ring with nitric acid, -85.3, -76.8
O=CCNS(=O)(=O)c1cccc(Br)c1 + ClCl (chlorine) -> O=CCNS(=O)(=O)c1cc(Br)ccc1Cl + Cl (hydrogen chloride): chlorination of the aromatic ring, -109.3, -106.3
O=CCNS(=O)(=O)c1cccc(Br)c1 + OO (hydrogen peroxide) -> O=C(O)CNS(=O)(=O)c1cccc(Br)c1 + O (water): oxidation of the C(=O)-H group with hydrogen peroxide, -371.4, -364.8